Distorted molecules, calculated positions (Å) and forces (kJ/mol/Å, ±0.9). Atoms in the order of the SMILES, hydrogens last

CC#CCSC(=O)CC1CC1

Energy above the relaxed shape: 313.5 kJ/mol

atom,x (Å),y (Å),z (Å),Fx (kJ/mol/Å),Fy (kJ/mol/Å),Fz (kJ/mol/Å)
C1,-0.410,-0.623,-5.513,-529.8,-215.2,514.2
C2,-0.148,-0.877,-4.051,207.9,-127.7,735.3
C3,0.152,-1.044,-2.761,-248.1,104.4,-958.3
C4,0.499,-1.339,-1.407,241.7,134.1,-92.7
S5,-0.566,-0.451,-0.344,-133.3,27.3,31.7
C6,0.076,-1.000,1.198,78.4,95.5,-183.1
O7,1.101,-1.603,1.163,134.7,-162.9,78.6
C8,-0.490,-0.327,2.362,-374.1,-157.1,-284.0
C9,0.411,0.593,2.903,-272.6,646.5,87.8
C10,0.345,2.062,2.363,-56.2,-195.6,27.0
C11,-0.351,1.712,3.691,650.7,175.4,41.5
H12,-1.529,-0.368,-5.483,146.0,-34.5,-68.4
H13,-0.228,-1.449,-6.076,48.8,-214.8,-156.8
H14,0.094,0.158,-5.740,317.0,488.9,-197.8
H15,1.578,-1.031,-1.360,-81.8,19.4,65.8
H16,0.588,-2.367,-1.268,-55.1,-175.6,63.6
H17,-0.743,-1.057,3.038,-55.6,-185.2,178.2
H18,-1.536,0.007,1.949,182.1,40.8,119.6
H19,1.305,0.417,3.327,258.7,-145.5,111.6
H20,-0.415,2.131,1.601,51.0,41.4,-62.0
H21,1.311,2.571,2.278,-76.6,8.8,14.7
H22,-1.317,1.948,3.749,-372.6,-16.1,-16.0
H23,0.203,2.318,4.480,-60.9,-152.6,-50.3

Bond to hydrogen, length, relaxed length, force on H away from its neighbour:
C1–H12 1.148 1.088 -151.8
C1–H13 1.016 1.087 270.2
C1–H14 0.957 1.089 613.0
C4–H15 1.123 1.088 -70.5
C4–H16 1.041 1.087 177.2
C8–H17 1.027 1.090 262.7
C8–H18 1.173 1.092 -192.9
C9–H19 1.005 1.080 302.7
C10–H20 1.078 1.081 10.5
C10–H21 1.095 1.079 -64.6
C11–H22 0.996 1.080 356.6
C11–H23 1.139 1.079 -145.7

OC[C@H](F)Cl

Energy above the relaxed shape: 46.4 kJ/mol

atom,x (Å),y (Å),z (Å),Fx (kJ/mol/Å),Fy (kJ/mol/Å),Fz (kJ/mol/Å)
O1,-1.224,-0.436,1.064,199.5,177.6,286.7
C2,-0.683,0.070,-0.101,-203.2,70.8,-277.6
C3,0.740,-0.128,-0.285,301.1,-249.3,43.9
F4,1.411,0.533,0.721,-19.1,-8.8,47.6
Cl5,1.450,0.528,-1.763,-59.0,-10.6,-25.1
H6,-0.708,0.096,1.807,-173.2,-180.1,-190.2
H7,-0.778,1.151,-0.259,-60.0,14.3,42.6
H8,-1.235,-0.397,-0.966,56.9,31.0,81.0
H9,1.054,-1.232,-0.224,-42.9,155.1,-8.8

Bond to hydrogen, length, relaxed length, force on H away from its neighbour:
O1–H6 1.049 0.960 -311.1
C2–H7 1.097 1.093 13.2
C2–H8 1.127 1.087 -102.8
C3–H9 1.149 1.086 -161.2

N#Cc1ccc(CC(=O)OO[N+](=O)[O-])cc1

Energy above the relaxed shape: 101.2 kJ/mol

atom,x (Å),y (Å),z (Å),Fx (kJ/mol/Å),Fy (kJ/mol/Å),Fz (kJ/mol/Å)
N1,0.219,-0.683,-5.120,0.1,0.1,-0.6
C2,0.271,-0.345,-4.014,-0.3,-0.6,1.0
C3,0.338,0.074,-2.644,2.8,-0.2,0.0
C4,1.486,-0.184,-1.894,-11.3,6.4,4.2
C5,1.545,0.225,-0.569,11.9,4.0,30.8
C6,0.473,0.896,0.012,-137.1,-6.4,-159.5
C7,0.325,1.337,1.384,746.1,-148.9,258.1
C8,-0.409,0.453,2.263,-173.4,-47.3,-9.3
O9,-1.564,0.628,2.479,-65.7,-31.8,72.4
O10,0.296,-0.671,2.675,28.1,25.7,-11.7
O11,-0.541,-1.549,3.384,0.7,14.7,-3.0
N12,-1.346,-2.337,2.398,-4.1,-2.1,-3.3
O13,-2.041,-3.103,2.980,1.4,1.1,1.2
O14,-1.174,-2.089,1.250,1.1,0.6,-0.3
C15,-0.672,1.148,-0.744,3.1,-21.6,-72.8
C16,-0.744,0.741,-2.066,-9.8,5.6,-7.0
H17,2.317,-0.703,-2.348,1.9,-0.1,0.9
H18,2.430,0.019,0.016,1.0,0.6,3.7
H19,1.539,1.226,1.848,-289.5,33.5,-101.6
H20,0.188,2.344,1.580,-107.4,169.5,0.8
H21,-1.512,1.656,-0.290,1.5,-1.8,-0.3
H22,-1.628,0.936,-2.654,-1.1,-1.2,-3.5

Bond to hydrogen, length, relaxed length, force on H away from its neighbour:
C4–H17 1.080 1.080 1.1
C5–H18 1.081 1.081 2.7
C7–H19 1.304 1.087 -308.4
C7–H20 1.035 1.087 179.3
C15–H21 1.082 1.082 -2.1
C16–H22 1.079 1.079 2.6

C=C(C)/C=N\N

Energy above the relaxed shape: 180.8 kJ/mol

atom,x (Å),y (Å),z (Å),Fx (kJ/mol/Å),Fy (kJ/mol/Å),Fz (kJ/mol/Å)
C1,0.951,0.409,1.009,-27.6,-37.6,41.4
C2,0.108,-0.404,0.356,81.9,118.9,-274.0
C3,-0.780,-1.432,0.760,128.9,-12.0,831.8
C4,-0.055,-0.416,-1.109,70.6,95.0,-84.8
N5,-0.015,0.556,-1.950,-11.9,-4.0,-14.7
N6,0.284,1.818,-1.501,2.3,-0.6,-0.9
H7,1.592,1.106,0.491,-5.4,-5.5,-7.0
H8,1.049,0.339,2.084,-3.8,-2.5,3.0
H9,-0.508,-2.428,0.697,36.7,-175.7,-116.5
H10,-0.511,-1.417,2.148,-74.5,-16.9,-305.8
H11,-1.783,-1.245,0.929,-200.1,40.4,-74.0
H12,-0.289,-1.374,-1.558,2.5,1.5,-0.3
H13,-0.120,2.486,-2.137,0.4,-1.1,2.7
H14,0.014,1.997,-0.538,-0.2,0.2,-0.8

Bond to hydrogen, length, relaxed length, force on H away from its neighbour:
C1–H7 1.079 1.079 -3.4
C1–H8 1.082 1.082 2.8
C3–H9 1.034 1.091 185.9
C3–H10 1.414 1.088 -314.6
C3–H11 1.034 1.090 189.3
C4–H12 1.084 1.084 -1.7
N6–H13 1.007 1.007 -2.6
N6–H14 1.016 1.016 -0.7

COc1ccc([C@H]2C(=O)NC(=O)[C@@H]2C(=O)O)cc1

Energy above the relaxed shape: 846.6 kJ/mol

atom,x (Å),y (Å),z (Å),Fx (kJ/mol/Å),Fy (kJ/mol/Å),Fz (kJ/mol/Å)
C1,3.889,-2.231,-2.137,-262.7,-859.7,280.1
O2,2.397,-2.504,-2.141,338.9,208.6,17.6
C3,1.763,-1.391,-1.590,-703.2,-1200.7,-478.6
C4,2.147,-0.400,-1.000,592.8,736.5,359.6
C5,1.293,0.466,-0.380,-50.4,355.3,88.1
C6,-0.064,0.212,-0.518,-75.9,201.2,297.4
C7,-1.127,1.026,0.267,774.5,521.8,-190.4
C8,-2.312,1.376,-0.349,-502.7,196.9,-910.6
O9,-2.668,1.651,-1.629,252.0,-145.7,549.1
N10,-3.281,1.403,0.545,-619.7,-5.8,220.6
C11,-2.859,1.026,1.860,-74.0,138.6,-568.8
O12,-3.628,0.975,2.747,-66.8,-48.3,331.6
C13,-1.397,0.877,1.646,-181.9,-500.3,561.3
C14,-0.780,1.445,2.888,1122.4,453.2,-1512.4
O15,0.297,2.089,2.662,-110.5,-117.3,-93.8
O16,-1.100,1.467,3.966,-1090.0,-310.8,1404.8
C17,-0.571,-0.952,-1.066,-116.6,26.1,28.2
C18,0.309,-1.807,-1.565,263.8,-57.0,-146.7
H19,4.414,-3.072,-2.668,-87.0,59.7,63.9
H20,4.260,-2.156,-1.139,2.0,-20.6,78.3
H21,4.096,-1.451,-2.586,149.3,745.0,-438.1
H22,3.194,-0.103,-0.973,-8.0,-27.7,1.3
H23,1.878,1.451,0.053,-235.4,-240.7,-70.4
H24,-0.500,2.226,0.303,-159.6,-277.5,-22.1
H25,-4.475,1.528,0.293,495.5,-31.8,76.4
H26,-1.302,-0.236,1.877,3.7,59.3,-9.9
H27,-2.151,1.062,3.950,279.4,122.8,80.5
H28,-1.655,-1.099,-1.017,43.0,-22.5,-24.6
H29,0.038,-2.755,-2.042,27.1,41.1,27.7

Bond to hydrogen, length, relaxed length, force on H away from its neighbour:
C1–H19 1.125 1.085 -115.4
C1–H20 1.067 1.091 72.5
C1–H21 0.923 1.091 875.7
C4–H22 1.089 1.078 -15.2
C5–H23 1.225 1.082 -330.9
C7–H24 1.354 1.093 -320.3
N10–H25 1.227 1.009 -501.2
C13–H26 1.141 1.093 -59.6
O16–H27 1.126 0.975 -306.0
C17–H28 1.095 1.084 -40.6
C18–H29 1.095 1.080 -54.3

C=C[C@H](OC/C=C\C(=C)C)B(O)O

Energy above the relaxed shape: 482.3 kJ/mol

atom,x (Å),y (Å),z (Å),Fx (kJ/mol/Å),Fy (kJ/mol/Å),Fz (kJ/mol/Å)
C1,-0.719,-3.054,-1.533,49.4,-265.6,58.0
C2,-1.226,-1.834,-1.498,-163.5,95.2,72.6
C3,-0.619,-0.580,-2.078,-261.8,-88.0,-103.3
O4,-0.760,0.567,-1.348,97.7,-32.0,440.8
C5,-0.041,0.333,0.028,-46.8,712.4,-453.3
C6,-0.331,1.640,0.717,185.2,136.7,415.7
C7,0.173,2.117,1.987,-75.4,-322.9,-372.6
C8,1.111,1.340,2.846,-186.2,-385.0,-659.2
C9,1.594,1.864,3.853,268.3,568.6,858.4
C10,1.693,-0.061,2.410,-161.3,-63.4,561.2
B11,-1.217,-0.219,-3.498,-95.4,95.2,-28.1
O12,-1.493,-1.206,-4.397,-63.6,499.0,-133.6
O13,-1.493,1.177,-3.689,-171.9,-1164.6,-1798.1
H14,0.321,-3.314,-1.886,-125.3,49.5,21.2
H15,-1.318,-3.954,-1.106,109.9,170.3,-80.5
H16,-2.249,-1.714,-1.014,124.6,-1.3,-74.7
H17,0.365,-0.745,-2.270,325.6,-80.0,-41.7
H18,-0.264,-0.442,0.544,-261.9,-513.8,279.1
H19,0.972,0.194,-0.197,157.0,22.1,-69.7
H20,-0.945,2.371,0.232,-29.7,-12.3,-52.6
H21,-0.145,3.092,2.285,-0.8,35.5,30.9
H22,2.375,1.412,4.600,-158.5,85.1,-165.1
H23,1.159,2.978,4.158,133.9,-281.8,-51.8
H24,2.122,-0.040,1.493,145.9,-12.1,-241.2
H25,2.397,-0.447,3.308,-95.0,121.2,-227.3
H26,0.927,-0.870,2.512,20.7,75.4,-67.9
H27,-1.377,-2.083,-4.248,67.9,-332.8,119.5
H28,-1.417,1.509,-3.001,211.0,889.6,1762.9

Bond to hydrogen, length, relaxed length, force on H away from its neighbour:
C1–H14 1.129 1.083 -133.5
C1–H15 1.162 1.080 -218.1
C2–H16 1.138 1.086 -143.9
C3–H17 1.016 1.102 336.2
C5–H18 0.957 1.094 627.3
C5–H19 1.047 1.095 164.0
C6–H20 1.071 1.083 32.5
C7–H21 1.068 1.084 41.3
C9–H22 1.171 1.081 -243.8
C9–H23 1.234 1.080 -314.4
C10–H24 1.013 1.090 280.0
C10–H25 1.205 1.088 -263.8
C10–H26 1.119 1.090 -74.9
O12–H27 0.897 0.959 354.0
O13–H28 0.768 0.962 1985.5